## Geometry, computed (isolated molecules, Å, at the energy minimum)

28
C13H12O3
H -0.67 -0.67 -2.93
H -2.86 0.19 1.63
H -0.02 -1.90 0.14
C 0.33 -1.31 0.96
O 1.27 1.34 -3.31
C -0.37 0.09 -2.19
O -0.79 2.21 -3.34
H 2.04 -0.56 -3.53
C -2.26 0.45 -0.36
O 1.34 0.40 -0.47
H -0.46 -2.65 2.42
C 1.14 0.24 3.13
C -3.22 0.64 0.72
H 0.25 -1.29 4.36
C 0.07 -1.72 2.26
H 1.12 -1.39 -1.48
H -4.18 0.19 0.47
C 1.01 -0.32 -1.64
H 1.45 0.85 3.97
C -0.04 1.35 -2.99
C -1.42 0.28 -1.21
C 1.92 0.19 -2.75
C 1.41 0.67 1.84
C 1.01 -0.11 0.75
H -3.38 1.70 0.90
C 0.46 -0.96 3.35
H 1.94 1.59 1.65
H 2.89 0.49 -2.37
SMILES: CC#C[C@H]1C(=O)OC[C@H]1Oc1ccccc1

31
C14H14O3
C -0.70 -0.64 2.00
H -2.38 0.69 2.45
C -0.93 -1.23 -1.74
H -1.31 1.36 -5.20
H -2.20 1.96 -3.78
H -0.89 -2.06 -2.44
C -1.13 1.14 -1.36
H -0.69 -2.45 -0.00
C 0.74 -0.37 2.50
O -0.60 1.45 3.12
C 2.67 -1.00 0.79
H -0.98 -1.67 2.21
H 0.88 -0.90 3.45
C 3.70 -1.33 -0.19
C -1.08 0.06 -2.24
C -1.47 0.32 2.90
C -0.82 -1.44 -0.38
C 0.69 1.11 2.87
H 3.27 -1.43 -1.18
H -1.25 2.15 -1.71
H -0.42 2.09 -3.84
C -1.03 0.91 0.02
H 4.20 -2.26 0.07
C -1.28 1.48 -4.12
H -1.70 -0.13 3.87
H 4.45 -0.54 -0.22
C 1.81 -0.72 1.58
O 1.58 1.89 2.95
H -1.06 1.76 0.68
C -0.87 -0.37 0.53
O -1.17 0.17 -3.59
SMILES: CC#C[C@H]1C(=O)OC[C@H]1c1ccc(OC)cc1

21
C7H9BO4
H -3.31 -0.03 0.87
H 0.09 2.21 0.15
C 1.17 -1.38 2.89
H -1.84 -1.61 -1.70
O -2.38 -1.31 -0.96
H 1.81 -0.92 3.64
O -0.24 -1.17 -2.72
O 1.41 0.17 -2.05
C 0.66 0.33 0.92
C 0.13 -0.24 -2.06
H 1.67 -2.27 2.52
O -2.57 0.49 0.55
C 0.37 1.22 -0.21
H 2.52 1.22 -0.69
B -1.94 -0.13 -0.48
H -1.10 1.42 -1.77
C 0.90 -0.45 1.81
H 0.25 -1.68 3.38
H 1.52 2.21 -1.78
C 1.56 1.30 -1.18
C -0.70 0.62 -1.14
SMILES: CC#C[C@H]1COC(=O)[C@H]1B(O)O